# Computed geometry of O=C/C=C\C=O, C4H4O2 (gas phase, Å, at the energy minimum)

Rotational constants (GHz): 15.697, 1.617, 1.466

10
O=C/C=C\C=O C4H4O2
H -1.40 -0.87 -0.74
C 0.68 -0.10 -0.70
C -0.47 -0.80 -1.31
O -0.39 -1.30 -2.41
C 0.68 0.49 0.51
C -0.46 0.54 1.44
H 1.57 0.98 0.87
H -1.40 0.05 1.14
H 1.56 -0.08 -1.32
O -0.37 1.09 2.52